Interaction energies of C/N=C/OC and furan, c1ccoc1, C···C (computed, gas phase, molecules kept rigid in the shapes that they have in contact, zero with the same shapes far apart, ±0.1 kcal/mol)

distance (Å): interaction energy (kcal/mol)
3.02: -1.0
3.22: -2.9
3.42: -3.3
3.62: -3.1
3.82: -2.6
4.12: -1.9
4.42: -1.4
4.92: -0.7
5.42: -0.4
6.42: -0.1
7.42: 0.0
9.42: 0.0